## Vibrations, computed (isolated molecules, harmonic)

### COC(Cc1cccs1)(OC)P(C)C, C10H17O2PS

Frequencies (harmonic, cm-1): 48, 60, 73, 84, 103, 141, 157, 185, 198, 206, 218, 238, 241, 246, 273, 287, 301, 346, 380, 408, 411, 486, 573, 596, 636, 661, 694, 709, 718, 721, 769, 836, 841, 863, 873, 878, 904, 910, 973, 996, 1034, 1065, 1093, 1098, 1115, 1164, 1177, 1184, 1191, 1214, 1223, 1251, 1296, 1308, 1323, 1342, 1400, 1463, 1465, 1470, 1473, 1477, 1480, 1483, 1492, 1504, 1508, 1518, 1523, 1576, 3017, 3029, 3034, 3040, 3046, 3090, 3102, 3106, 3119, 3125, 3141, 3143, 3143, 3147, 3199, 3222, 3252
Zero-point energy: 160.3 kcal/mol
Entropy at 298.15 K (vibrations below 60 cm^-1 counted as 60): 537.3 J/(mol K)
Rotational constants (GHz): 0.854, 0.409, 0.374

### COC(Cc1cccs1)(OC)c1ccc(C)cc1, C15H18O2S

Frequencies (harmonic, cm-1): 8, 12, 32, 47, 82, 87, 98, 138, 140, 166, 182, 197, 202, 270, 285, 321, 343, 360, 370, 393, 414, 461, 484, 517, 573, 588, 607, 648, 665, 699, 704, 711, 744, 765, 812, 832, 842, 858, 870, 881, 912, 970, 991, 999, 1013, 1019, 1042, 1065, 1065, 1090, 1096, 1112, 1130, 1150, 1175, 1186, 1189, 1200, 1217, 1224, 1240, 1242, 1275, 1314, 1325, 1337, 1350, 1396, 1417, 1434, 1469, 1474, 1480, 1483, 1496, 1497, 1502, 1510, 1518, 1529, 1553, 1578, 1624, 1665, 3026, 3032, 3038, 3066, 3097, 3101, 3104, 3116, 3127, 3145, 3147, 3166, 3173, 3185, 3204, 3218, 3223, 3254
Zero-point energy: 186.4 kcal/mol
Entropy at 298.15 K (vibrations below 60 cm^-1 counted as 60): 575.7 J/(mol K)
Rotational constants (GHz): 0.472, 0.357, 0.243

### COC(Cc1ccncc1)(OC)OC, C10H15NO3

Frequencies (harmonic, cm-1): 20, 60, 83, 93, 99, 122, 164, 179, 195, 205, 240, 255, 309, 351, 371, 388, 408, 494, 523, 571, 604, 674, 688, 744, 774, 826, 859, 890, 894, 980, 1004, 1010, 1041, 1054, 1084, 1095, 1109, 1127, 1143, 1186, 1187, 1187, 1192, 1218, 1228, 1238, 1248, 1258, 1282, 1299, 1350, 1378, 1447, 1469, 1475, 1481, 1485, 1499, 1507, 1511, 1519, 1521, 1526, 1533, 1609, 1649, 3028, 3040, 3052, 3063, 3099, 3114, 3119, 3132, 3148, 3155, 3157, 3165, 3172, 3183, 3218
Zero-point energy: 153.0 kcal/mol
Entropy at 298.15 K (vibrations below 60 cm^-1 counted as 60): 501.1 J/(mol K)
Rotational constants (GHz): 1.300, 0.442, 0.411

### COC(Cc1ccncc1)(OC)c1ccncc1, C14H16N2O2

Frequencies (harmonic, cm-1): 30, 44, 61, 79, 100, 108, 130, 157, 176, 205, 220, 243, 270, 309, 349, 357, 384, 386, 391, 466, 483, 533, 592, 633, 663, 676, 679, 726, 757, 768, 824, 842, 864, 880, 887, 900, 979, 987, 1003, 1007, 1009, 1009, 1016, 1040, 1077, 1091, 1093, 1104, 1110, 1130, 1164, 1185, 1188, 1198, 1221, 1225, 1240, 1241, 1251, 1260, 1271, 1319, 1353, 1357, 1374, 1439, 1446, 1471, 1478, 1480, 1498, 1509, 1518, 1528, 1529, 1532, 1609, 1611, 1646, 1649, 3031, 3039, 3058, 3102, 3109, 3117, 3145, 3153, 3170, 3172, 3173, 3176, 3188, 3203, 3204, 3221
Zero-point energy: 175.7 kcal/mol
Entropy at 298.15 K (vibrations below 60 cm^-1 counted as 60): 538.9 J/(mol K)
Rotational constants (GHz): 0.538, 0.402, 0.290

### COC(Cl)(CCC#N)OC, C6H10ClNO2

Frequencies (harmonic, cm-1): 55, 93, 110, 115, 135, 182, 197, 201, 240, 313, 330, 362, 373, 379, 482, 534, 605, 639, 784, 860, 949, 1035, 1064, 1086, 1092, 1169, 1185, 1189, 1211, 1221, 1242, 1294, 1312, 1338, 1412, 1478, 1480, 1484, 1492, 1502, 1513, 1517, 1518, 2300, 3045, 3061, 3066, 3084, 3122, 3128, 3144, 3146, 3166, 3175
Zero-point energy: 100.4 kcal/mol
Entropy at 298.15 K (vibrations below 60 cm^-1 counted as 60): 446.2 J/(mol K)
Rotational constants (GHz): 1.624, 0.670, 0.633

### COC(Cl)(CS(C)(=O)=O)OC, C5H11ClO4S

Frequencies (harmonic, cm-1): 28, 89, 100, 125, 153, 184, 200, 209, 231, 236, 259, 276, 333, 352, 376, 394, 456, 476, 517, 603, 703, 727, 803, 847, 894, 979, 984, 1040, 1086, 1136, 1176, 1186, 1189, 1208, 1223, 1271, 1290, 1315, 1357, 1377, 1439, 1456, 1459, 1479, 1485, 1501, 1507, 1518, 1522, 3060, 3062, 3067, 3097, 3144, 3151, 3165, 3172, 3173, 3174, 3192
Zero-point energy: 107.5 kcal/mol
Entropy at 298.15 K (vibrations below 60 cm^-1 counted as 60): 470.4 J/(mol K)
Rotational constants (GHz): 1.311, 0.593, 0.554